## Geometry and vibrations (computed, isolated molecules, Å, at the energy minimum)

### c1nc2cc(C[C@@H]3CCSCS3)ncc2[nH]1, C11H13N3S2

29
c1nc2cc(C[C@@H]3CCSCS3)ncc2[nH]1
H 0.973 3.153 -0.363
H 0.803 0.159 2.501
C -0.741 2.523 -4.123
H -1.296 0.272 1.164
N -0.211 3.181 -3.049
C -1.090 -0.609 1.777
H 1.544 -1.114 0.777
C -0.052 -0.181 -2.016
H 1.008 -2.145 -0.544
C 0.722 -1.306 0.089
H -0.589 0.638 3.457
C -0.151 -0.188 2.899
H -0.316 -1.141 -2.436
N -0.791 1.225 -3.980
C 0.112 2.212 -2.122
H -1.320 -1.950 0.133
S 0.132 -1.477 4.136
N 0.865 1.102 -0.183
S -0.313 -3.283 1.738
C -0.258 1.001 -2.722
H 0.975 -3.628 3.670
H -1.079 3.058 -4.995
C 0.673 2.234 -0.851
C 0.799 -2.750 3.052
H -2.033 -0.950 2.205
H 1.753 -2.426 2.638
C -0.544 -1.706 0.863
H -0.083 4.172 -2.965
C 0.511 -0.076 -0.751

Harmonic vibrations (cm^-1): 23, 41, 61, 93, 156, 189, 230, 242, 264, 316, 332, 342, 366, 415, 436, 445, 451, 541, 559, 625, 637, 661, 679, 695, 735, 778, 787, 796, 808, 834, 860, 890, 898, 920, 929, 942, 949, 960, 974, 1061, 1108, 1109, 1128, 1145, 1164, 1202, 1222, 1229, 1239, 1273, 1285, 1306, 1312, 1330, 1336, 1341, 1363, 1390, 1407, 1440, 1471, 1475, 1482, 1495, 1507, 1527, 1618, 1665, 3035, 3047, 3056, 3061, 3065, 3092, 3113, 3119, 3129, 3166, 3200, 3252, 3679
Zero-point energy: 607.1 kJ/mol
Entropy at 298.15 K (vibrations below 60 cm^-1 counted as 60): 490.4 J/(mol K)
Rotational constants (GHz): 1.246, 0.201, 0.183

### c1nc2cc(CC[C@@H]3COCN3)ccc2o1, C12H14N2O2

30
c1nc2cc(CC[C@@H]3COCN3)ccc2o1
H -3.343 3.696 2.995
C 0.490 3.194 0.770
C -1.320 1.204 -0.185
H -0.804 -4.446 -0.753
C 1.336 -0.793 -1.118
C -0.800 3.070 1.252
C 0.454 0.302 -1.721
C -1.696 2.110 0.802
O -1.429 3.817 2.212
N -2.901 2.263 1.498
H 0.581 -3.782 -1.667
H 1.017 0.824 -2.497
H 1.673 -1.461 -1.915
H 1.762 -2.593 1.590
H -1.255 -2.376 0.076
C -0.028 1.292 -0.693
C -2.669 3.255 2.283
C 0.853 2.280 -0.212
H 1.851 2.330 -0.628
H 0.269 -0.956 0.734
H 2.490 -2.770 -0.023
O 0.829 -3.940 0.375
C 0.630 -1.617 -0.053
H 2.232 -0.348 -0.676
N -0.516 -2.359 -0.616
C 1.547 -2.724 0.532
H -2.009 0.452 -0.545
H 1.170 3.953 1.129
H -0.404 -0.170 -2.199
C -0.009 -3.706 -0.748

Harmonic vibrations (cm^-1): 27, 31, 47, 70, 144, 152, 234, 251, 287, 316, 339, 423, 430, 446, 466, 527, 608, 624, 673, 693, 703, 754, 776, 800, 814, 830, 880, 885, 896, 914, 929, 933, 952, 959, 961, 993, 1030, 1068, 1080, 1110, 1110, 1120, 1136, 1150, 1173, 1196, 1207, 1224, 1273, 1279, 1287, 1299, 1319, 1329, 1355, 1363, 1365, 1377, 1399, 1413, 1470, 1476, 1478, 1497, 1518, 1522, 1534, 1563, 1651, 1665, 3006, 3013, 3021, 3048, 3064, 3087, 3106, 3118, 3142, 3175, 3193, 3217, 3278, 3521
Zero-point energy: 656.7 kJ/mol
Entropy at 298.15 K (vibrations below 60 cm^-1 counted as 60): 478.6 J/(mol K)
Rotational constants (GHz): 1.158, 0.266, 0.244

### c1nc2cc(CSc3cn[nH]c3)ccc2[nH]1, C11H10N4S

26
c1nc2cc(CSc3cn[nH]c3)ccc2[nH]1
C -1.593 1.938 -0.087
C -1.651 -1.560 1.394
H -3.070 -0.221 0.534
H -2.598 2.212 0.232
S -1.736 1.748 -1.904
H -0.924 2.772 0.116
C 0.962 2.294 -2.637
H 0.897 3.362 -2.757
N 0.431 -2.709 2.291
H 0.152 -0.822 -2.062
H 2.503 -2.884 2.784
N 2.116 1.670 -2.824
C -0.073 1.393 -2.294
C 0.627 -0.663 1.500
H 0.928 1.336 0.748
C -2.036 -0.361 0.822
H -2.366 -2.351 1.572
C 0.541 0.156 -2.284
C 0.214 0.543 0.928
C -0.303 -1.688 1.726
H 2.568 -0.305 -2.667
N 1.892 -1.056 1.914
N 1.830 0.372 -2.604
C -1.123 0.689 0.590
H 0.090 -3.601 2.595
C 1.723 -2.265 2.373

Harmonic vibrations (cm^-1): 23, 27, 50, 96, 98, 190, 235, 276, 297, 331, 377, 428, 438, 442, 480, 516, 546, 606, 633, 652, 658, 692, 712, 770, 778, 817, 819, 830, 872, 885, 896, 912, 941, 948, 954, 967, 988, 1048, 1103, 1143, 1153, 1159, 1165, 1197, 1226, 1256, 1278, 1290, 1304, 1329, 1357, 1382, 1409, 1425, 1469, 1487, 1492, 1523, 1533, 1567, 1634, 1673, 3061, 3121, 3178, 3189, 3199, 3252, 3255, 3270, 3680, 3683
Zero-point energy: 524.4 kJ/mol
Entropy at 298.15 K (vibrations below 60 cm^-1 counted as 60): 477.3 J/(mol K)
Rotational constants (GHz): 0.825, 0.359, 0.279

### c1nc2cc(NC[C@@]34CCSCCC[C@@H]3CCCN4)ccc2[nH]1, C18H26N4S

49
c1nc2cc(NC[C@@]34CCSCCC[C@@H]3CCCN4)ccc2[nH]1
H 0.297 0.280 2.851
H -1.073 1.010 -2.106
N -1.246 -1.267 -1.478
H 3.909 1.675 -2.652
H 2.325 1.074 -3.075
N -0.382 0.976 5.485
H -3.643 1.282 1.431
H 0.402 0.604 -2.931
N -1.309 0.466 0.658
H 3.140 -2.025 -0.731
H 4.482 -0.201 -1.363
C 2.611 -1.091 -0.938
H 1.393 -1.137 -3.542
C -0.120 -2.640 -3.226
H -0.050 -1.221 0.910
H -4.368 1.896 3.707
C -1.292 -1.737 -2.863
H 2.028 -2.675 -3.007
H -2.081 0.117 0.108
C -1.217 1.403 6.395
S 2.345 2.049 -0.905
H 0.954 -2.375 -0.805
H 3.717 -0.865 -2.785
C 1.203 -1.974 -2.864
H 0.404 2.852 -2.038
C 0.005 -0.542 -1.131
H -3.235 2.045 6.435
H 2.548 -0.566 0.015
C -0.095 -0.262 0.368
C 3.061 1.106 -2.274
C -0.710 0.631 3.017
H 0.068 2.283 -0.409
H -2.239 -2.258 -3.006
H -0.151 -2.894 -4.287
H -0.983 1.520 7.440
C -2.417 1.445 4.549
C 0.583 2.037 -1.337
H -1.293 -2.084 -0.875
C -0.020 0.772 -1.940
N -2.457 1.703 5.906
C -1.115 0.994 4.307
C -2.949 1.201 2.258
C 1.204 -1.494 -1.411
C 3.521 -0.295 -1.873
C -3.360 1.552 3.528
C -1.635 0.744 1.986
H 0.765 0.327 0.687
H -1.311 -0.865 -3.519
H -0.210 -3.577 -2.668

Harmonic vibrations (cm^-1): 21, 34, 50, 79, 106, 129, 149, 154, 179, 190, 210, 236, 246, 273, 288, 300, 323, 344, 360, 372, 392, 412, 417, 433, 444, 453, 482, 502, 528, 544, 579, 609, 623, 628, 661, 670, 676, 712, 726, 750, 767, 787, 804, 805, 827, 843, 854, 856, 868, 869, 895, 916, 934, 939, 949, 953, 965, 977, 1003, 1011, 1034, 1047, 1070, 1090, 1103, 1107, 1129, 1138, 1144, 1150, 1155, 1173, 1187, 1202, 1212, 1227, 1240, 1245, 1257, 1267, 1275, 1279, 1291, 1305, 1314, 1332, 1332, 1336, 1343, 1367, 1378, 1383, 1384, 1389, 1398, 1405, 1407, 1414, 1428, 1467, 1471, 1481, 1484, 1486, 1489, 1496, 1498, 1509, 1510, 1516, 1531, 1532, 1541, 1637, 1679, 2928, 2969, 3016, 3022, 3026, 3035, 3041, 3045, 3053, 3063, 3064, 3069, 3073, 3081, 3088, 3094, 3099, 3112, 3119, 3173, 3197, 3217, 3250, 3452, 3558, 3686
Zero-point energy: 1123.9 kJ/mol
Entropy at 298.15 K (vibrations below 60 cm^-1 counted as 60): 597.3 J/(mol K)
Rotational constants (GHz): 0.440, 0.125, 0.111